## Calculated enthalpies of homolysis (gas phase, 298.15 K, some bonds left out, machine-learned potential, ±0.5 kcal/mol)

### BrC(CCc1cccs1)Oc1ccccc1

bond	radicals formed	enthalpy of homolysis (kcal/mol)
C-O	Br[CH]CCc1cccs1 + [O]c1ccccc1	69.1
C-Br	[Br] + [CH](CCc1cccs1)Oc1ccccc1	70.3
C-C	[CH2]C(Br)Oc1ccccc1 + [CH2]c1cccs1	75.6
C-H	BrC(C[CH]c1cccs1)Oc1ccccc1 + [H]	86.0
C-C	Br[CH]Oc1ccccc1 + [CH2]Cc1cccs1	92.1
C-H	Br[C](CCc1cccs1)Oc1ccccc1 + [H]	96.5
C-H	BrC([CH]Cc1cccs1)Oc1ccccc1 + [H]	98.6
C-O	[O]C(Br)CCc1cccs1 + [c]1ccccc1	101.4
C-C	[CH2]CC(Br)Oc1ccccc1 + [c]1cccs1	109.7
C-H	BrC(CCc1cccs1)Oc1c[c]ccc1 + [H]	112.8
C-H	BrC(CCc1cccs1)Oc1[c]cccc1 + [H]	113.0
C-H	BrC(CCc1cccs1)Oc1cc[c]cc1 + [H]	113.7
C-H	BrC(CCc1c[c]cs1)Oc1ccccc1 + [H]	115.5
C-H	BrC(CCc1[c]ccs1)Oc1ccccc1 + [H]	115.7
C-H	BrC(CCc1cc[c]s1)Oc1ccccc1 + [H]	117.6

### CSC=C=CS(C)(=O)=O

bond	radicals formed	enthalpy of homolysis (kcal/mol)
C-S	[CH]=C=CSC + C[S](=O)=O	55.6
C-S	C[S] + [CH]=C=CS(C)(=O)=O	67.1
C-S	CSC=C=C[S](=O)=O + [CH3]	71.0
C-S	[CH3] + CS(=O)(=O)C=C=C[S]	71.2
C-H	CS[C]=C=CS(C)(=O)=O + [H]	88.0
C-H	CSC=C=[C]S(C)(=O)=O + [H]	90.4
C-H	[CH2]SC=C=CS(C)(=O)=O + [H]	98.0
C-H	[CH2]S(=O)(=O)C=C=CSC + [H]	104.1

### CC(C)C(O)(O)Cc1ccc(N)cc1

bond	radicals formed	enthalpy of homolysis (kcal/mol)
C-C	CC(C)[C](O)O + [CH2]c1ccc(N)cc1	76.4
C-C	C[CH]C + Nc1ccc(C[C](O)O)cc1	86.3
C-C	[CH3] + C[CH]C(O)(O)Cc1ccc(N)cc1	88.6
C-H	CC(C)C(O)(O)[CH]c1ccc(N)cc1 + [H]	89.8
N-H	CC(C)C(O)(O)Cc1ccc([NH])cc1 + [H]	90.6
C-H	C[C](C)C(O)(O)Cc1ccc(N)cc1 + [H]	97.1
C-O	CC(C)[C](O)Cc1ccc(N)cc1 + [OH]	100.2
C-H	[CH2]C(C)C(O)(O)Cc1ccc(N)cc1 + [H]	101.3
C-N	CC(C)C(O)(O)Cc1cc[c]cc1 + [NH2]	104.1
C-C	[CH2]C(O)(O)C(C)C + Nc1cc[c]cc1	106.0
O-H	CC(C)C([O])(O)Cc1ccc(N)cc1 + [H]	106.0
C-H	CC(C)C(O)(O)Cc1[c]cc(N)cc1 + [H]	112.5
C-H	CC(C)C(O)(O)Cc1c[c]c(N)cc1 + [H]	113.2

### CCc1ccncc1SC

bond	radicals formed	enthalpy of homolysis (kcal/mol)
C-S	CCc1ccncc1[S] + [CH3]	66.2
C-C	[CH3] + [CH2]c1ccncc1SC	78.3
C-S	CCc1[c]cncc1 + C[S]	85.9
C-H	C[CH]c1ccncc1SC + [H]	87.6
C-H	[CH2]Sc1cnccc1CC + [H]	93.7
C-C	[CH2]C + CSc1[c]ccnc1	101.6
C-H	CCc1ccn[c]c1SC + [H]	104.9
C-H	CCc1c[c]ncc1SC + [H]	107.3
C-H	CCc1[c]cncc1SC + [H]	112.6

### O=C(Cc1ccc(F)cc1)OO[N+](=O)[O-]

bond	radicals formed	enthalpy of homolysis (kcal/mol)
N-O	[O]OC(=O)Cc1ccc(F)cc1 + O=[N+][O-]	28.9
O-O	[O]C(=O)Cc1ccc(F)cc1 + [O][N+](=O)[O-]	30.3
C-H	O=C([CH]c1ccc(F)cc1)OO[N+](=O)[O-] + [H]	83.7
C-C	[CH2]C(=O)OO[N+](=O)[O-] + Fc1cc[c]cc1	99.4
C-H	O=C(Cc1[c]cc(F)cc1)OO[N+](=O)[O-] + [H]	113.6
C-H	O=C(Cc1c[c]c(F)cc1)OO[N+](=O)[O-] + [H]	115.5
C-F	O=C(Cc1cc[c]cc1)OO[N+](=O)[O-] + [F]	126.5

### CSCC=Cc1cccc(O)c1

bond	radicals formed	enthalpy of homolysis (kcal/mol)
C-S	C[S] + [CH2]C=Cc1cccc(O)c1	55.2
C-S	[CH3] + Oc1cccc(C=CC[S])c1	75.0
C-H	CS[CH]C=Cc1cccc(O)c1 + [H]	78.2
O-H	CSCC=Cc1cccc([O])c1 + [H]	87.6
C-H	[CH2]SCC=Cc1cccc(O)c1 + [H]	94.1
C-C	[CH2]SC + [CH]=Cc1cccc(O)c1	94.5
C-H	CSCC=[C]c1cccc(O)c1 + [H]	104.5
C-H	CSC[C]=Cc1cccc(O)c1 + [H]	109.2
C-O	CSCC=Cc1c[c]ccc1 + [OH]	111.4
C-H	CSCC=Cc1c[c]cc(O)c1 + [H]	112.7
C-H	CSCC=Cc1[c]c(O)ccc1 + [H]	112.9
C-H	CSCC=Cc1[c]ccc(O)c1 + [H]	113.3
C-H	CSCC=Cc1cc[c]c(O)c1 + [H]	113.7
C-C	[CH]=CCSC + Oc1c[c]ccc1	117.2

### CCc1cc2ccc(C)cc2o1

bond	radicals formed	enthalpy of homolysis (kcal/mol)
C-C	[CH3] + [CH2]c1cc2ccc(C)cc2o1	74.2
C-H	C[CH]c1cc2ccc(C)cc2o1 + [H]	83.8
C-H	[CH2]c1ccc2cc(CC)oc2c1 + [H]	88.5
C-H	[CH2]Cc1cc2ccc(C)cc2o1 + [H]	102.3
C-C	CCc1cc2cc[c]cc2o1 + [CH3]	103.1
C-C	[CH2]C + Cc1ccc2c[c]oc2c1	112.0
C-H	CCc1cc2c[c]c(C)cc2o1 + [H]	113.0
C-H	CCc1cc2[c]cc(C)cc2o1 + [H]	113.0
C-H	CCc1cc2ccc(C)[c]c2o1 + [H]	114.8
C-H	CCc1[c]c2ccc(C)cc2o1 + [H]	119.8

### CSC(N)C(=O)NCC1CC1

bond	radicals formed	enthalpy of homolysis (kcal/mol)
C-S	C[S] + N[CH]C(=O)NCC1CC1	57.6
C-S	[CH3] + NC([S])C(=O)NCC1CC1	75.9
C-N	CS[CH]C(=O)NCC1CC1 + [NH2]	77.1
C-C	CS[CH]N + O=[C]NCC1CC1	79.4
C-H	CS[C](N)C(=O)NCC1CC1 + [H]	79.5
C-H	CSC(N)C(=O)N[CH]C1CC1 + [H]	92.6
C-C	[CH2]NC(=O)C(N)SC + [CH]1CC1	92.9
C-N	CSC(N)C([NH])=O + [CH2]C1CC1	94.2
C-H	[CH2]SC(N)C(=O)NCC1CC1 + [H]	94.5
C-N	CSC(N)[C]=O + [NH]CC1CC1	99.3
N-H	CSC([NH])C(=O)NCC1CC1 + [H]	99.6
C-H	CSC(N)C(=O)NC[C]1CC1 + [H]	107.1
N-H	CSC(N)C(=O)[N]CC1CC1 + [H]	107.7
C-H	CSC(N)C(=O)NCC1[CH]C1 + [H]	108.8